## Bonds broken and formed (calculated, gas phase, 298.15 K, bond dissociation enthalpies in kJ/mol, from a machine-learned potential, ±2 kJ/mol)

CSCC#CCN + BrBr -> NCBr + CSCC#CBr
Broken: C-C in CSCC#CCN 487.8, Br-Br in BrBr 192.5
Formed: C-Br in NCBr 285.1, C-Br in CSCC#CBr 399.7
ΔH = 680.3 - 684.8 = -4.5 kJ/mol